## Electron affinities of radicals, calculated (isolated molecules, 298.15 K, ±0.02 eV)

radical: anion; electron affinity (eV)
COP(=O)(CC[CH]C=O)OC: COP(=O)(CC[CH-]C=O)OC; 2.225
O=C(O)[CH]C(=O)O[N+](=O)[O-]: O=C(O)[CH-]C(=O)O[N+](=O)[O-]; 3.524
[O]C(=O)CC(=O)O[N+](=O)[O-]: O=C([O-])CC(=O)O[N+](=O)[O-]; 4.238